Effects of one substituent, computed (isolated molecules, 298.15 K, machine-learned potential, ±0.6 kcal/mol):

Bond dissociation enthalpy:

| substituent | molecule | product | bond dissociation enthalpy (kcal/mol) |
| --- | --- | --- | --- |
| carbamoyl | NC(=O)c1ccc(Cc2ccccc2)cc1 | NC(=O)c1[c]cc(Cc2ccccc2)cc1 + [H] | 110.6 |
| tert-butyl | CC(C)(C)c1ccc(Cc2ccccc2)cc1 | CC(C)(C)c1[c]cc(Cc2ccccc2)cc1 + [H] | 111.1 |
| dimethylamino | CN(C)c1ccc(Cc2ccccc2)cc1 | CN(C)c1[c]cc(Cc2ccccc2)cc1 + [H] | 111.2 |
| acetyl | CC(=O)c1ccc(Cc2ccccc2)cc1 | CC(=O)c1[c]cc(Cc2ccccc2)cc1 + [H] | 111.6 |
| vinyl | C=Cc1ccc(Cc2ccccc2)cc1 | C=Cc1[c]cc(Cc2ccccc2)cc1 + [H] | 112.0 |
| cyclopropyl | c1ccc(Cc2ccc(C3CC3)cc2)cc1 | [c]1cc(Cc2ccccc2)ccc1C1CC1 + [H] | 112.0 |
| aminomethyl | NCc1ccc(Cc2ccccc2)cc1 | NCc1[c]cc(Cc2ccccc2)cc1 + [H] | 112.2 |
| methyl | Cc1ccc(Cc2ccccc2)cc1 | Cc1[c]cc(Cc2ccccc2)cc1 + [H] | 112.3 |
| ethyl | CCc1ccc(Cc2ccccc2)cc1 | CCc1[c]cc(Cc2ccccc2)cc1 + [H] | 112.4 |
| hydroxymethyl | OCc1ccc(Cc2ccccc2)cc1 | OCc1[c]cc(Cc2ccccc2)cc1 + [H] | 112.5 |
| mercapto | Sc1ccc(Cc2ccccc2)cc1 | Sc1[c]cc(Cc2ccccc2)cc1 + [H] | 112.7 |
| amino | Nc1ccc(Cc2ccccc2)cc1 | Nc1[c]cc(Cc2ccccc2)cc1 + [H] | 112.9 |
| formyl | O=Cc1ccc(Cc2ccccc2)cc1 | O=Cc1[c]cc(Cc2ccccc2)cc1 + [H] | 113.2 |
| methoxycarbonyl | COC(=O)c1ccc(Cc2ccccc2)cc1 | COC(=O)c1[c]cc(Cc2ccccc2)cc1 + [H] | 113.5 |
| acetoxy | CC(=O)Oc1ccc(Cc2ccccc2)cc1 | CC(=O)Oc1[c]cc(Cc2ccccc2)cc1 + [H] | 113.6 |
| bromo | Brc1ccc(Cc2ccccc2)cc1 | Brc1[c]cc(Cc2ccccc2)cc1 + [H] | 113.9 |
| trifluoromethyl | FC(F)(F)c1ccc(Cc2ccccc2)cc1 | FC(F)(F)c1[c]cc(Cc2ccccc2)cc1 + [H] | 113.9 |
| methylsulfonyl | CS(=O)(=O)c1ccc(Cc2ccccc2)cc1 | CS(=O)(=O)c1[c]cc(Cc2ccccc2)cc1 + [H] | 114.2 |
| cyano | N#Cc1ccc(Cc2ccccc2)cc1 | N#Cc1[c]cc(Cc2ccccc2)cc1 + [H] | 114.3 |
| chloro | Clc1ccc(Cc2ccccc2)cc1 | Clc1[c]cc(Cc2ccccc2)cc1 + [H] | 114.3 |

Proton affinity:

| substituent | molecule | product | proton affinity (kcal/mol) |
| --- | --- | --- | --- |
| trifluoromethyl | CC(=O)Oc1cc(C(F)(F)F)no1 | CC(=O)Oc1cc(C(F)(F)F)[nH+]o1 | 198.6 |
| fluoro | CC(=O)Oc1cc(F)no1 | CC(=O)Oc1cc(F)[nH+]o1 | 200.9 |
| difluoromethyl | CC(=O)Oc1cc(C(F)F)no1 | CC(=O)Oc1cc(C(F)F)[nH+]o1 | 201.6 |
| formyl | CC(=O)Oc1cc(C=O)no1 | CC(=O)Oc1cc(C=O)[nH+]o1 | 201.9 |
| chloro | CC(=O)Oc1cc(Cl)no1 | CC(=O)Oc1cc(Cl)[nH+]o1 | 204.1 |
| H | CC(=O)Oc1ccno1 | CC(=O)Oc1cc[nH+]o1 | 207.6 |
| vinyl | C=Cc1cc(OC(C)=O)on1 | C=Cc1cc(OC(C)=O)o[nH+]1 | 212.5 |
| acetoxy | CC(=O)Oc1cc(OC(C)=O)on1 | CC(=O)Oc1cc(OC(C)=O)o[nH+]1 | 215.4 |
| dimethylphosphino | CC(=O)Oc1cc(P(C)C)no1 | CC(=O)Oc1cc(P(C)C)[nH+]o1 | 215.5 |
| cyclopropyl | CC(=O)Oc1cc(C2CC2)no1 | CC(=O)Oc1cc(C2CC2)[nH+]o1 | 216.4 |
| benzyl | CC(=O)Oc1cc(Cc2ccccc2)no1 | CC(=O)Oc1cc(Cc2ccccc2)[nH+]o1 | 217.7 |
| acetamido | CC(=O)Nc1cc(OC(C)=O)on1 | CC(=O)Nc1cc(OC(C)=O)o[nH+]1 | 220.0 |